Distorted molecules, computed positions (Å) and forces (eV/Å, ±0.009). Atoms in the order of the SMILES, hydrogens last

CS(=O)(=O)C#CCc1ccc([N+](=O)[O-])cc1

Energy above the relaxed shape: 0.91 eV

25
positions, forces
C 1.48 2.18 -3.65 -0.02 0.02 -0.02
S 0.55 3.15 -2.52 -0.06 -0.07 -0.14
O 1.43 3.68 -1.53 0.01 0.00 0.03
O -0.32 4.01 -3.25 0.01 0.00 0.03
C -0.42 1.96 -1.75 0.08 0.06 -0.23
C -1.09 1.14 -1.16 1.13 1.46 0.06
C -1.78 0.30 -0.28 -3.19 -4.62 -4.28
C -1.06 -0.61 0.60 1.33 0.40 1.51
C -1.50 -1.88 0.99 -0.24 0.06 -0.23
C -0.80 -2.61 1.94 0.06 0.09 -0.06
C 0.33 -2.05 2.50 0.01 0.02 0.00
N 1.08 -2.82 3.51 0.00 0.01 0.00
O 0.65 -3.93 3.80 -0.01 -0.01 0.00
O 2.07 -2.30 3.99 0.00 0.00 0.01
C 0.79 -0.79 2.15 0.12 0.02 -0.03
C 0.08 -0.08 1.19 0.40 -0.45 0.40
H 2.13 2.89 -4.17 0.01 0.00 -0.01
H 2.07 1.46 -3.09 0.01 -0.01 0.01
H 0.81 1.70 -4.35 0.01 0.02 0.02
H -2.69 0.68 0.08 -0.83 0.97 0.92
H -2.33 -0.53 -1.12 1.21 2.02 1.96
H -2.38 -2.31 0.53 -0.01 0.03 0.00
H -1.12 -3.60 2.24 -0.01 -0.01 0.00
H 1.67 -0.39 2.61 0.01 -0.01 0.02
H 0.43 0.90 0.89 -0.03 0.02 0.03

CO/C(Cc1ccc(N)cc1)=N/CSC

Energy above the relaxed shape: 0.78 eV

31
positions, forces
C -3.52 0.26 -0.54 0.18 1.06 2.49
O -2.34 -0.17 -1.13 0.26 -1.13 -1.28
C -1.22 0.49 -0.80 0.44 -2.63 -1.83
C 0.00 -0.10 -1.42 0.03 -0.52 -0.34
C 0.70 -1.08 -0.51 2.15 0.07 0.36
C 2.14 -0.93 -0.21 -3.20 0.68 -1.42
C 2.80 -1.80 0.57 -1.16 -2.24 1.70
C 2.06 -2.91 1.21 1.02 1.87 -1.37
N 2.74 -3.81 2.01 1.89 1.22 -1.30
C 0.73 -3.04 0.91 -0.80 -0.95 0.17
C 0.07 -2.16 0.02 0.92 -0.20 0.98
N -1.30 1.41 -0.01 1.27 4.23 3.34
C -0.02 2.09 0.38 -0.80 0.60 0.28
S 0.50 3.36 -0.83 -0.04 -0.38 0.39
C -0.88 4.49 -0.66 -0.44 -0.84 -2.63
H -4.32 -0.32 -0.89 -0.86 -1.17 -0.61
H -3.74 1.29 -0.78 0.12 0.53 -0.12
H -3.45 0.20 0.58 -0.10 0.02 -1.14
H 0.69 0.66 -1.74 0.10 0.43 0.02
H -0.31 -0.62 -2.33 -0.10 -0.14 -0.21
H 2.61 -0.07 -0.65 0.45 0.21 -0.05
H 3.82 -1.65 0.81 0.80 -0.03 0.14
H 3.57 -3.41 2.43 -0.23 -0.23 -0.07
H 2.18 -4.24 2.65 -1.41 -1.26 1.75
H 0.16 -3.89 1.35 0.51 0.81 -0.40
H -0.96 -2.33 -0.14 -1.03 -0.06 -0.35
H 0.84 1.43 0.47 -0.17 -0.17 0.04
H -0.16 2.63 1.36 -0.08 -0.74 -0.98
H -0.67 5.29 -1.38 -0.17 -0.12 0.22
H -0.96 4.89 0.29 -0.17 0.61 1.80
H -1.81 3.97 -0.99 0.64 0.49 0.43

C/C([SiH3])=C/C(N)=O

Energy above the relaxed shape: 0.15 eV

16
positions, forces
C -0.73 2.09 -0.19 0.88 0.18 -1.14
C -0.14 0.71 -0.20 -0.20 -0.46 0.68
Si 1.10 0.30 -1.56 0.83 0.08 0.68
C -0.50 -0.19 0.75 0.86 -0.11 -1.65
C 0.07 -1.57 0.69 -0.25 1.32 0.10
N -0.33 -2.43 1.64 -0.73 1.73 -0.15
O 0.88 -1.86 -0.18 0.39 -0.42 -0.39
H 0.08 2.86 -0.11 -0.54 -0.46 -0.04
H -1.42 2.22 0.61 -0.66 0.21 0.88
H -1.26 2.28 -1.13 0.29 -0.02 0.34
H 0.65 -0.69 -2.51 -0.27 -0.50 -0.42
H 1.19 1.56 -2.32 -0.01 0.24 -0.06
H 2.49 0.02 -1.05 -0.50 0.14 -0.17
H -1.24 0.03 1.47 -0.67 0.27 0.86
H 0.06 -3.31 1.65 0.68 -2.01 0.22
H -0.99 -2.11 2.32 -0.10 -0.20 0.27

CSCOC(=O)OCC(F)(F)F

Energy above the relaxed shape: 0.39 eV

19
positions, forces
C 2.65 -1.60 -1.11 -2.32 -0.55 -1.67
S 3.28 0.01 -0.83 1.21 0.73 0.53
C 1.91 1.08 -1.06 -0.95 0.59 -0.57
O 1.02 1.20 0.08 -0.10 0.08 0.70
C 0.00 0.36 0.13 -0.62 -1.46 -2.12
O -0.31 -0.45 -0.75 0.48 1.12 1.43
O -0.68 0.52 1.26 1.33 1.36 0.57
C -1.87 -0.16 1.45 0.47 -1.76 -2.35
C -3.03 0.68 1.12 -1.61 1.72 1.66
F -3.12 1.76 2.00 0.07 -1.27 -0.90
F -4.17 -0.03 1.28 0.72 0.46 -0.30
F -3.00 1.21 -0.08 -0.02 -0.22 -0.35
H 1.93 -1.95 -0.36 0.36 0.16 -0.09
H 2.10 -1.61 -2.12 0.82 -0.14 1.36
H 3.47 -2.28 -1.17 0.49 -0.29 0.02
H 2.32 2.10 -1.22 -0.39 -0.92 0.21
H 1.28 0.75 -1.90 0.43 0.19 0.12
H -1.87 -1.03 0.76 -0.27 0.35 0.37
H -1.93 -0.52 2.44 -0.09 -0.17 1.37

COC1=C[C@H](CN)C1

Energy above the relaxed shape: 3.46 eV

19
positions, forces
C 0.06 1.50 2.93 0.27 -6.40 3.97
O 0.12 0.01 2.44 -0.68 2.99 0.96
C 0.12 0.04 1.11 2.67 -0.87 1.69
C 0.29 0.97 0.18 -0.65 -0.06 -1.91
C 0.34 -0.06 -0.94 8.24 -0.61 4.95
C -0.66 -0.14 -1.82 -8.85 -2.54 -3.25
N -0.73 -1.35 -2.76 3.94 1.93 -2.88
C 0.52 -1.17 0.36 -6.96 0.16 -4.12
H 0.15 1.32 4.04 -0.27 0.46 -1.18
H -0.88 1.83 2.73 -2.38 1.63 -1.18
H 0.94 1.91 2.66 2.44 2.01 -1.65
H 0.30 2.03 0.06 -0.34 0.59 0.40
H 1.28 -0.03 -1.58 -0.20 0.07 0.94
H -0.68 0.81 -2.41 -0.66 -1.09 0.29
H -1.74 -0.40 -1.21 2.46 1.54 -1.44
H -0.48 -2.21 -2.33 -0.31 -0.75 1.49
H 0.23 -1.33 -3.39 -2.97 0.47 1.51
H -0.49 -1.85 0.16 2.61 0.98 0.87
H 1.37 -1.77 0.42 1.65 -0.51 0.53

O=C(O)/C=C\Cc1ccc(Cl)cc1

Energy above the relaxed shape: 0.27 eV

22
positions, forces
O -1.68 -0.70 -2.32 -0.01 0.00 0.02
C -0.65 -1.03 -2.84 0.02 -0.01 -0.02
O -0.62 -1.88 -3.89 -0.02 0.01 0.00
C 0.72 -0.64 -2.46 0.00 0.03 0.02
C 1.02 0.33 -1.59 0.01 -0.03 -0.03
C 0.08 1.20 -0.81 0.02 -0.01 0.02
C 0.02 0.74 0.63 0.00 0.01 0.00
C 0.85 1.29 1.60 -0.05 -0.04 -0.05
C 0.81 0.84 2.91 0.03 -0.12 0.50
C -0.08 -0.17 3.26 -0.07 -0.55 1.61
Cl -0.15 -0.78 5.06 0.11 0.88 -2.58
C -0.92 -0.73 2.31 -0.07 -0.23 0.50
C -0.87 -0.27 1.00 0.04 0.05 -0.01
H -1.54 -2.10 -4.08 0.01 0.00 0.00
H 1.51 -1.18 -2.95 0.00 0.00 0.00
H 2.08 0.50 -1.39 0.01 0.00 0.00
H -0.91 1.17 -1.25 -0.01 0.00 0.00
H 0.45 2.23 -0.84 0.00 0.00 -0.01
H 1.54 2.08 1.33 -0.01 -0.01 0.03
H 1.46 1.27 3.67 0.00 0.01 -0.02
H -1.61 -1.51 2.60 0.00 0.02 -0.03
H -1.52 -0.70 0.25 0.01 0.00 0.03

CC(=O)O/C=C/C=C\C=C\OC(F)(F)F

Energy above the relaxed shape: 1.31 eV

24
positions, forces
C -3.54 3.72 1.83 -1.79 2.67 -1.72
C -2.73 3.54 0.55 1.18 -0.50 -0.77
O -2.64 4.24 -0.45 -0.58 -1.13 2.06
O -2.00 2.38 0.75 0.48 -0.21 -2.19
C -1.21 1.92 -0.40 -4.80 8.28 0.11
C -0.49 0.94 -0.29 5.09 -7.25 -0.70
C 0.40 0.48 -1.44 -1.91 1.30 2.05
C 1.17 -0.59 -1.46 0.10 -0.87 1.22
C 1.30 -1.52 -0.35 2.50 -2.21 -2.74
C 2.09 -2.62 -0.52 0.03 0.98 -0.07
O 2.23 -3.49 0.56 -1.21 0.96 0.62
C 2.99 -4.54 0.39 2.52 -0.63 1.30
F 3.03 -5.32 1.47 -0.14 1.01 0.21
F 2.64 -5.31 -0.57 -0.60 -0.94 -2.24
F 4.29 -4.14 0.15 -0.72 -0.35 0.05
H -4.16 4.69 1.58 1.18 -1.68 1.02
H -4.29 2.92 1.94 0.69 0.14 0.13
H -2.88 3.86 2.69 -0.35 -0.17 -0.24
H -1.22 2.67 -1.25 -0.18 -1.04 0.98
H -0.55 0.30 0.59 0.12 0.20 0.08
H 0.37 1.11 -2.28 0.00 0.77 -1.08
H 1.75 -0.79 -2.32 0.47 -0.18 -0.70
H 0.80 -1.47 0.54 -1.30 0.50 2.00
H 2.76 -2.86 -1.38 -0.78 0.37 0.60

O/N=C(\CF)c1ccc(Cl)cc1

Energy above the relaxed shape: 8.39 eV

19
positions, forces
O 2.05 -0.54 -2.69 2.49 0.38 -4.18
N 1.43 -0.80 -1.56 16.94 -31.79 -13.01
C 0.96 0.01 -1.17 -21.70 33.51 18.36
C 0.91 1.41 -1.70 -0.34 4.00 -1.69
F 0.98 2.57 -0.62 -0.52 -3.24 -2.37
C -0.01 -0.01 0.14 6.55 -2.70 -5.16
C 0.36 -1.08 0.84 -2.21 -4.76 5.73
C -0.60 -1.41 2.01 5.89 -2.68 -3.56
C -1.62 -0.56 2.17 -1.94 -3.34 5.87
Cl -2.62 -1.03 3.77 0.73 0.66 -1.73
C -1.95 0.48 1.51 0.78 4.49 -6.68
C -1.06 0.71 0.23 -5.87 1.14 6.09
H 2.48 -1.31 -3.07 -0.21 -0.42 0.61
H 1.78 1.58 -2.28 0.86 0.44 0.05
H 0.09 1.73 -2.52 1.20 -1.01 2.61
H 1.18 -1.87 0.59 -1.57 2.04 0.40
H -0.35 -2.42 2.50 -1.02 2.14 -0.31
H -2.78 1.20 1.57 0.26 -0.67 0.65
H -1.31 1.58 -0.24 -0.33 1.81 -1.68